Calculated geometry (isolated molecules, Å, at the energy minimum):

C#C/C=C/C=C/OC, C7H8O:

16
C7H8O
H 0.5302 2.0188 3.7319
C 0.1417 -0.4127 -0.9567
C -0.9117 -1.0654 -1.4846
H -1.8349 -1.1414 -0.9233
H -0.6078 1.9675 2.3635
H -0.0389 0.4522 3.1059
H 1.0566 -0.3477 -1.5345
H -0.7790 0.1559 0.9275
H 2.1283 0.9054 0.2229
C -0.8840 -1.6760 -2.7679
C 0.1298 0.2132 0.3448
C 0.2395 1.4734 2.8413
C 1.2202 0.8488 0.8074
H -0.8753 -2.6666 -4.8101
O 1.3694 1.4792 1.9869
C -0.8840 -2.2046 -3.8549

Rotational constants (GHz): 12.309, 0.656, 0.625

C#C/C=C\C=C/OC, C7H8O:

16
C7H8O
H -3.4885 1.0582 0.4216
H 2.4884 -1.6773 1.4605
H -2.9653 2.0108 1.8266
C 3.1108 -1.9934 -1.7235
C 0.1373 -0.0579 -0.4541
O -1.4654 1.0513 0.8765
H 0.4800 -0.2811 -1.4539
C 0.8775 -0.5772 0.6695
C 1.9979 -1.3226 0.5648
H 0.4999 -0.3531 1.6577
C 2.5932 -1.6805 -0.6769
C -0.9664 0.6951 -0.3301
H -1.5055 1.0640 -1.1952
H -2.6459 2.6105 0.1862
C -2.7147 1.7199 0.8123
H 3.5669 -2.2669 -2.6419

Rotational constants (GHz): 8.672, 0.780, 0.719

C#C/C=C\C=C\OC, C7H8O:

16
C7H8O
H 0.4025 1.9409 -1.6624
C 0.4750 -0.0484 0.2621
H 1.3748 -1.6583 1.3981
H -0.3651 2.5517 -0.1773
C -1.6881 -2.0392 -0.0289
H -0.3946 0.2404 -0.3104
H -0.3834 -3.2596 1.1532
H -3.6124 -1.6692 -1.1753
H 2.3772 0.4971 1.0253
H 0.8180 3.5597 -1.0469
O 1.6371 2.0500 -0.0020
C -0.4879 -2.2869 0.6941
C 1.5082 0.7907 0.4517
C 0.4986 -1.3765 0.8265
C -2.7120 -1.8389 -0.6398
C 0.5522 2.5466 -0.7677

Rotational constants (GHz): 4.154, 0.989, 0.803

CC(=O)N[C@H]1C[C@](C)(N)C[C@@H](NN)[C@@H](OC(F)(F)F)O1, C10H19F3N4O3:

39
C10H19F3N4O3
H -2.6999 -1.9818 -2.6201
C -0.4279 -1.8283 -1.1337
H -0.5430 -0.3475 1.4631
N 0.5177 2.4593 -0.6693
C -0.8087 0.6585 -1.5292
F 2.1616 -0.6775 3.9857
H 2.8934 -1.6308 0.0768
C -0.1065 1.2323 -0.3106
O 1.3485 -0.9716 2.0116
H 1.5961 -3.1153 1.1248
N 2.3742 -2.2598 -0.5276
C -2.1701 -1.0316 -2.6939
H -2.8471 -1.5712 -0.1355
H 0.4402 2.6224 2.1123
H 1.0676 2.4610 -1.5149
C 0.1676 3.5008 1.5324
H -0.9165 3.5163 1.4245
H -1.4577 -1.1038 -3.5167
F 0.3783 0.4172 3.4643
H -2.8934 -0.2513 -2.9356
H -1.5744 1.3800 -1.8274
C 0.1422 -2.0114 0.2714
N -2.3992 -0.6678 -0.2429
C 1.5312 -0.0721 2.9912
C 0.3836 -0.6785 0.9947
H -3.1448 -0.0125 -0.4515
C 0.8397 3.4900 0.1839
O 1.5976 4.3679 -0.1755
H -0.5757 -2.5515 0.8932
H 2.9953 -2.9924 -0.8375
N 1.3029 -2.8869 0.1825
O 0.8954 0.3344 0.1849
C -1.4594 -0.7200 -1.3741
H 0.4153 -1.6697 -1.8052
H -0.8741 -2.7862 -1.4096
F 2.2691 0.9694 2.6147
H -0.0836 0.6021 -2.3452
H 0.4914 4.3933 2.0559
H -0.8269 1.4145 0.4883

Rotational constants (GHz): 0.364, 0.311, 0.209

CC(=O)N[C@H]1C[C@@](C)(N)C[C@H](NN)[C@@H](OC(F)(F)F)O1, C10H19F3N4O3:

39
C10H19F3N4O3
H 2.0502 -4.6791 -0.5670
O -0.8579 -3.2003 -0.7099
H -2.5406 1.9687 -1.2786
H 1.8684 1.4920 -0.2288
H 1.2553 -4.4143 -2.1281
H 1.2097 2.6300 3.0902
H 2.0950 -2.4709 0.0630
N -2.2882 3.4506 0.0626
O -0.9196 0.5904 -2.3449
C -0.4833 1.4366 1.2547
H -3.2174 3.6369 0.4109
F -2.4038 -1.0056 -2.8041
N -2.2394 2.0710 -0.3162
C 1.2669 1.5435 3.0143
C 1.0896 -4.5440 -1.0594
C -1.2784 -0.4033 -3.1854
C 0.3388 -3.3423 -0.5519
N 1.9659 1.7976 0.7315
N 1.0930 -2.4038 0.1070
H -2.1318 4.0490 -0.7414
C 0.9925 1.1008 1.5810
F -1.4829 0.1451 -4.3744
H -0.5074 -1.3291 0.7290
C -0.8675 1.5787 -0.2159
C -0.7869 0.2647 -0.9664
H 0.5332 1.1158 3.6981
H 1.7904 2.7954 0.7483
H 0.4737 -5.4266 -0.9175
C 1.2920 -0.4065 1.4838
H 1.0631 -0.8931 2.4336
F -0.3480 -1.3409 -3.3166
H -1.5915 -0.4160 -0.6728
H 2.2643 1.2307 3.3207
H 2.3655 -0.5111 1.3106
H -1.1493 0.7084 1.7277
C 0.5148 -1.1336 0.4050
O 0.4562 -0.3502 -0.7920
H -0.7190 2.4012 1.7072
H -0.1654 2.2635 -0.7079

Rotational constants (GHz): 0.377, 0.302, 0.193

Nc1ccc(C2=C[C@H](Cl)C2)cc1, C10H10ClN:

22
C10H10ClN
H -1.0108 2.6019 -1.4203
C 0.5211 -1.6265 1.6986
H 2.7969 0.8738 1.4716
C -2.1934 -0.0472 -1.5788
H 1.2349 1.5971 -0.2870
Cl -2.4230 0.8132 -4.2285
H 2.5021 -2.2470 3.2382
C 1.0299 0.6922 0.2699
H -2.8154 -0.9152 -1.4200
C 1.9146 0.2849 1.2577
C -0.1198 -0.0446 -0.0204
C -0.3567 -1.2126 0.7141
H -1.2417 -1.8006 0.5092
C 1.6720 -0.8817 1.9842
H -0.2153 1.6401 -2.6956
H 0.3187 -2.5290 2.2607
H -3.2077 1.7968 -2.2598
C -2.3639 1.1453 -2.4680
N 2.5209 -1.2658 3.0181
C -1.0327 0.4014 -1.0558
H 3.4612 -0.9162 2.9449
C -0.9917 1.6398 -1.9331

Rotational constants (GHz): 3.267, 0.313, 0.295